House of single atoms of H and Li, H8Li8, calculated

Start (Å):
H -2.83 -0.05 0.06
Li -1.59 0.06 0.22
H -0.24 0.02 -0.04
Li 1.11 0.01 0.02
H 2.47 0.10 0.03
Li 2.90 1.04 0.02
H 2.82 2.35 0.02
Li 2.85 3.70 -0.00
H 2.03 4.72 0.08
Li 1.08 5.63 0.00
H 0.14 6.48 -0.01
Li -0.71 5.95 0.01
H -1.59 4.94 0.08
Li -2.77 4.05 0.01
H -2.85 2.62 -0.10
Li -2.81 1.40 0.03

Relaxed: H8Li8
Energy released: 1223 kJ/mol, ±2%

Relaxed positions (Å):
H -3.24 -0.17 0.07
Li -1.81 -1.05 0.12
H -0.24 -1.62 0.16
Li 1.40 -1.26 0.11
H 2.91 -0.54 0.04
Li 3.82 0.86 0.03
H 4.41 2.44 0.04
Li 3.99 4.06 0.03
H 3.23 5.55 0.00
Li 1.81 6.44 0.00
H 0.24 7.01 0.01
Li -1.39 6.63 -0.01
H -2.91 5.92 -0.05
Li -3.81 4.51 -0.07
H -4.40 2.94 -0.06
Li -4.00 1.32 0.00

Heated to 2200 K, 1.5 ps at each temperature: H5Li6 and H3Li2

* * *

House of single atoms of Si, Si16

Start (Å):
Si (-4.95, -0.01, 0.01); Si (-2.63, -0.06, -0.01); Si (-0.40, 0.04, 0.05); Si (2.07, -0.04, 0.01); Si (4.42, -0.05, -0.04); Si (4.95, 1.72, -0.02); Si (5.02, 4.04, 0.14); Si (4.97, 6.41, -0.08); Si (3.58, 8.07, -0.02); Si (1.83, 9.80, -0.02); Si (0.25, 11.57, 0.01); Si (-1.46, 10.26, 0.04); Si (-2.99, 8.64, 0.02); Si (-4.75, 6.87, 0.10); Si (-5.02, 4.68, -0.08); Si (-4.97, 2.33, -0.04)

Relaxed: Si16
Energy released: 20.3 eV, ±2%

Relaxed positions (Å):
Si (0.34, 2.77, -1.01); Si (0.10, 4.30, 0.83); Si (1.23, 4.21, 2.88); Si (2.02, 2.31, 1.64); Si (1.68, 0.97, -0.28); Si (3.42, 2.63, -0.20); Si (2.63, 4.75, 1.06); Si (3.86, 4.91, -0.89); Si (1.54, 4.78, -1.31); Si (-0.27, 6.13, -0.74); Si (-1.30, 8.22, -0.67); Si (-2.45, 6.32, -1.90); Si (-2.94, 7.04, 0.43); Si (-4.65, 5.95, 1.48); Si (-3.68, 4.88, -0.31); Si (-1.61, 4.10, -0.92)

* * *

Tree of single atoms of C and N, C8N4

Start (Å):
C (0.07, -0.05, -0.05); C (0.05, 1.30, 0.01); C (0.04, 2.64, 0.03); C (-0.01, 3.95, -0.03); C (-0.07, 5.24, -0.09); C (0.09, 6.58, 0.08); N (-2.81, 2.78, 0.04); N (-1.33, 2.25, 0.06); N (1.44, 2.41, -0.03); N (2.85, 2.89, 0.02); C (-1.85, 5.30, -0.05); C (2.04, 5.24, 0.01)

Relaxed: C8 and 2 N2
Energy released: 2552 kJ/mol, ±2%

Relaxed positions (Å):
C (-0.56, -0.12, 0.18); C (-0.40, 1.15, 0.06); C (-0.25, 2.44, -0.05); C (-0.13, 3.69, -0.18); C (0.04, 4.98, -0.28); C (0.96, 6.11, 0.21); N (-4.51, 1.52, -0.00); N (-3.69, 2.23, 0.15); N (3.14, 3.38, -0.38); N (4.01, 2.80, -0.06); C (-0.12, 6.30, -0.67); C (1.99, 6.07, 1.03)